Computed electron affinities of radicals (isolated molecules, 298.15 K, ±0.5 kcal/mol):

radical: anion | electron affinity (kcal/mol)
- C=CCOC=C[NH]: C=CCOC=C[NH-] | 23.4
- C=CCC=CO[CH]C#N: C=CCC=CO[CH-]C#N | 37.5